## Bonds broken and formed (calculated, gas phase, 298.15 K, bond dissociation enthalpies in kcal/mol, from a machine-learned potential, ±0.5 kcal/mol)

C#CCC(=O)NCN + OO (hydrogen peroxide) -> NO (hydroxylamine) + C#CCC(=O)NCO: ΔH -23.1 kcal/mol
  broken: N-C in C#CCC(=O)NCN 82.9, O-O in OO (hydrogen peroxide) 50.1
  formed: N-O in NO (hydroxylamine) 63.6, C-O in C#CCC(=O)NCO 92.5

C#CCC(=O)NCS + CCl (chloromethane) -> C (methane) + C#CCC(=O)NC(S)Cl: ΔH -2.3 kcal/mol
  broken: H-C in C#CCC(=O)NCS 92.0, C-Cl in CCl (chloromethane) 83.6
  formed: H-C in C (methane) 104.7, C-Cl in C#CCC(=O)NC(S)Cl 73.2